Calculated conformers (gas phase, atoms numbered as in the SMILES, hydrogens last, from a machine-learned potential, ±0.004 eV)

CS[C@](CCO)([C@H](O)C(=O)O)[C@]1(Cl)CC[C@@H](Cl)C1:

conformer	shape	ΔE (eV)
1	C1-S2-C3-C4 -22°; S2-C3-C4-C5 -179°; C3-C4-C5-O6 50°; C4-C5-O6-H26 59°; S2-C3-C7-O8 -154°; hydrogen bond O6-H···O10 1.97 Å; hydrogen bond O8-H···O6 1.87 Å	0.000
2	C1-S2-C3-C4 91°; S2-C3-C4-C5 -48°; C3-C4-C5-O6 -66°; C4-C5-O6-H26 -169°; S2-C3-C7-O8 -47°; hydrogen bond O8-H···O10 1.98 Å	0.022
3	C1-S2-C3-C4 -16°; S2-C3-C4-C5 179°; C3-C4-C5-O6 54°; C4-C5-O6-H26 -94°; S2-C3-C7-O8 93°; hydrogen bond O8-H···O6 1.80 Å; hydrogen bond O11-H···O8 1.83 Å	0.076
4	C1-S2-C3-C4 179°; S2-C3-C4-C5 179°; C3-C4-C5-O6 48°; C4-C5-O6-H26 59°; S2-C3-C7-O8 -163°; hydrogen bond O6-H···O10 1.99 Å; hydrogen bond O8-H···O6 1.92 Å	0.133
5	C1-S2-C3-C4 57°; S2-C3-C4-C5 56°; C3-C4-C5-O6 -163°; C4-C5-O6-H26 -174°; S2-C3-C7-O8 -44°; hydrogen bond O11-H···O8 1.87 Å	0.178

CS[C@](CCO)([C@H](O)C(=O)O)[C@@]1(Cl)CC[C@H](Cl)C1:

conformer	shape	ΔE (eV)
1	C1-S2-C3-C4 -20°; S2-C3-C4-C5 -67°; C3-C4-C5-O6 -83°; C4-C5-O6-H26 83°; S2-C3-C7-O8 55°; hydrogen bond O6-H···O8 1.92 Å	0.000
2	C1-S2-C3-C4 -29°; S2-C3-C4-C5 85°; C3-C4-C5-O6 -174°; C4-C5-O6-H26 -67°; S2-C3-C7-O8 -160°; hydrogen bond O8-H···O10 1.90 Å	0.025
3	C1-S2-C3-C4 99°; S2-C3-C4-C5 -66°; C3-C4-C5-O6 176°; C4-C5-O6-H26 -65°; S2-C3-C7-O8 -57°; hydrogen bond O8-H···O10 1.96 Å	0.063
4	C1-S2-C3-C4 -176°; S2-C3-C4-C5 -66°; C3-C4-C5-O6 -79°; C4-C5-O6-H26 81°; S2-C3-C7-O8 42°; hydrogen bond O6-H···O8 1.91 Å	0.083
5	C1-S2-C3-C4 169°; S2-C3-C4-C5 65°; C3-C4-C5-O6 -175°; C4-C5-O6-H26 177°; S2-C3-C7-O8 171°	0.210

C=Cc1cc(Cc2ccccc2)oc1Br:

conformer	shape	ΔE (eV)
1	C1-C2-C3-C4 0°; C4-C5-C6-C7 0°; C5-C6-C7-C8 -88°	0.000
2	C1-C2-C3-C4 -1°; C4-C5-C6-C7 3°; C5-C6-C7-C8 84°	0.001
3	C1-C2-C3-C4 0°; C4-C5-C6-C7 114°; C5-C6-C7-C8 -74°	0.030
4	C1-C2-C3-C4 0°; C4-C5-C6-C7 -110°; C5-C6-C7-C8 -88°	0.032
5	C1-C2-C3-C4 0°; C4-C5-C6-C7 102°; C5-C6-C7-C8 -113°	0.038

C[Si](C)(C)N(O)c1nsc(C(=O)[C@H]2CS[C@H](C(N)=O)[C@@H](CN)C2)n1:

conformer	shape	ΔE (eV)
1	C1-Si2-N5-O6 -141°; Si2-N5-O6-H34 -162°; Si2-N5-C7-N8 163°; S9-C10-C11-O12 -3°; C10-C11-C13-C14 164°; C11 on C13 equatorial; C17 on C16 equatorial; C21 on C20 equatorial; hydrogen bond O6-H···N8 1.98 Å; hydrogen bond N18-H···N22 2.26 Å	0.000
2	C1-Si2-N5-O6 21°; Si2-N5-O6-H34 159°; Si2-N5-C7-N8 -160°; S9-C10-C11-O12 -1°; C10-C11-C13-C14 164°; C11 on C13 equatorial; C17 on C16 equatorial; C21 on C20 equatorial; hydrogen bond O6-H···N8 1.98 Å; hydrogen bond N22-H···O19 2.19 Å	0.017
3	C1-Si2-N5-O6 -143°; Si2-N5-O6-H34 -179°; Si2-N5-C7-N8 -13°; S9-C10-C11-O12 -6°; C10-C11-C13-C14 163°; C11 on C13 equatorial; C17 on C16 equatorial; C21 on C20 equatorial; hydrogen bond O6-H···N24 2.01 Å	0.044
4	C1-Si2-N5-O6 -118°; Si2-N5-O6-H34 -179°; Si2-N5-C7-N8 179°; S9-C10-C11-O12 -7°; C10-C11-C13-C14 169°; hydrogen bond O6-H···N8 1.98 Å	0.110
5	C1-Si2-N5-O6 -80°; Si2-N5-O6-H34 -121°; Si2-N5-C7-N8 10°; S9-C10-C11-O12 6°; C10-C11-C13-C14 -62°; C11 on C13 equatorial; C17 on C16 equatorial; C21 on C20 equatorial	0.203

C[Si](C)(C)N(O)c1nsc(C(=O)[C@H]2CS[C@@H](C(N)=O)[C@H](CN)C2)n1:

conformer	shape	ΔE (eV)
1	C1-Si2-N5-O6 -36°; Si2-N5-O6-H34 -155°; Si2-N5-C7-N8 156°; S9-C10-C11-O12 1°; C10-C11-C13-C14 75°; C11 on C13 equatorial; C17 on C16 axial; C21 on C20 axial; hydrogen bond O6-H···N8 1.96 Å	0.000
2	C1-Si2-N5-O6 -67°; Si2-N5-O6-H34 -140°; Si2-N5-C7-N8 4°; S9-C10-C11-O12 -11°; C10-C11-C13-C14 -64°; C11 on C13 equatorial; C17 on C16 axial; C21 on C20 axial; hydrogen bond O6-H···O19 1.91 Å	0.075
3	C1-Si2-N5-O6 -81°; Si2-N5-O6-H34 -126°; Si2-N5-C7-N8 7°; S9-C10-C11-O12 -7°; C10-C11-C13-C14 162°; hydrogen bond O6-H···N22 2.08 Å; hydrogen bond N22-H···N24 2.07 Å	0.151
4	C1-Si2-N5-O6 8°; Si2-N5-O6-H34 176°; Si2-N5-C7-N8 -176°; S9-C10-C11-O12 1°; C10-C11-C13-C14 -60°; hydrogen bond O6-H···N8 1.98 Å; hydrogen bond N22-H···O19 2.24 Å	0.176
5	C1-Si2-N5-O6 93°; Si2-N5-O6-H34 -172°; Si2-N5-C7-N8 -15°; S9-C10-C11-O12 2°; C10-C11-C13-C14 70°; hydrogen bond O6-H···N24 1.99 Å	0.285

C[Si](C)(C)N(O)c1nsc(C(=O)[C@H]2CS[C@@H](C(N)=O)[C@@H](CN)C2)n1:

conformer	shape	ΔE (eV)
1	C1-Si2-N5-O6 -138°; Si2-N5-O6-H34 127°; Si2-N5-C7-N8 -4°; S9-C10-C11-O12 5°; C10-C11-C13-C14 -65°; C11 on C13 equatorial; C17 on C16 axial; C21 on C20 equatorial; hydrogen bond O6-H···O19 1.87 Å	0.000
2	C1-Si2-N5-O6 -115°; Si2-N5-O6-H34 173°; Si2-N5-C7-N8 -174°; S9-C10-C11-O12 -1°; C10-C11-C13-C14 -63°; C11 on C13 equatorial; C17 on C16 axial; C21 on C20 equatorial; hydrogen bond O6-H···N8 1.96 Å; hydrogen bond N18-H···N22 2.23 Å	0.054
3	C1-Si2-N5-O6 21°; Si2-N5-O6-H34 -138°; Si2-N5-C7-N8 11°; S9-C10-C11-O12 -2°; C10-C11-C13-C14 171°; C11 on C13 equatorial; C17 on C16 axial; C21 on C20 equatorial; hydrogen bond O6-H···N22 2.25 Å	0.165
4	C1-Si2-N5-O6 -124°; Si2-N5-O6-H34 -179°; Si2-N5-C7-N8 177°; S9-C10-C11-O12 -13°; C10-C11-C13-C14 173°; hydrogen bond O6-H···N8 1.98 Å	0.320